Isomers, calculated (gas phase, 298.15 K):

C5H12BO2P (±0.008 eV)

isomer,ΔH relative to the lowest isomer listed (eV)
C/C(=C/P(C)C)B(O)O,0.000
C/C(=C\P(C)C)B(O)O,0.154

C9H16O2 (±0.009 eV)

isomer,ΔH relative to the lowest isomer listed (eV)
OC[C@H](CC1CCC1)[C@@H]1CO1,0.000
OC[C@H](CC1CCC1)[C@H]1CO1,0.021

C8H9Cl (±0.008 eV)

isomer,ΔH relative to the lowest isomer listed (eV)
CC#C/C=C\[C@H]1C[C@H]1Cl,0.000
CC#C/C=C\[C@H]1C[C@@H]1Cl,0.034
CC#C/C=C/[C@H]1C[C@@H]1Cl,0.036
CC#C/C=C/[C@H]1C[C@H]1Cl,0.087

C10H8F4 (±0.01 eV)

isomer,ΔH relative to the lowest isomer listed (eV)
C/C(F)=C/c1ccc(C(F)(F)F)cc1,0.000
C/C(F)=C\c1ccc(C(F)(F)F)cc1,0.065

C7H10F3NO2 (±0.01 eV)

isomer,ΔH relative to the lowest isomer listed (eV)
O=[N+]([O-])[C@H]1CCCC[C@@H]1C(F)(F)F,0.000
O=[N+]([O-])[C@H]1CCCC[C@H]1C(F)(F)F,0.109

C5H9N (±0.013 eV)

isomer,ΔH relative to the lowest isomer listed (eV)
N[C@H]1C=CCC1,0.000
C=C(C)/C=C/N,0.233
C=C/C(C)=C/N,0.248
C=C(C)CC=N,0.348
C1C[C@H]2N[C@H]2C1,0.401
C=C[C@H]1C[C@H]1N,0.955

C7H13NS (±0.008 eV)

isomer,ΔH relative to the lowest isomer listed (eV)
C1C[C@H]2CCSC[C@H]2N1,0.000
C1C[C@H]2CCSC[C@@H]2N1,0.003

C11H11FO3 (±0.03 eV)

isomer,ΔH relative to the lowest isomer listed (eV)
CC(=O)CC(=O)OCc1ccc(F)cc1,0.000
CC(=O)OCO/C=C\c1ccc(F)cc1,0.705